# Proton affinities, computed (isolated molecules, 298.15 K, ±2 kJ/mol)

## C=Cc1cccc(C=CCN)c1

ion formed: atom; proton affinity (kJ/mol)
C=Cc1cccc(C=CC[NH3+])c1: N; 925

## C=Cc1cccc(C=CCOC)c1

C=Cc1cccc(C=CC[OH+]C)c1: O; 836

## C=Cc1cccc(C=COC(F)(F)F)c1

C=Cc1cccc(C=C[OH+]C(F)(F)F)c1: O; 713